Relaxed molecules: computed positions (Å); atoms in the order of the SMILES, hydrogens last

CC(=O)CCC(=O)CCCO:

atom x y z
C1 -1.60 -1.27 -3.17
C2 -1.13 -1.73 -1.82
O3 -0.34 -2.64 -1.69
C4 -1.71 -1.02 -0.62
C5 -0.75 -1.04 0.56
C6 0.48 -0.21 0.29
O7 0.62 0.38 -0.77
C8 1.50 -0.09 1.39
C9 1.27 1.18 2.22
C10 1.14 2.44 1.37
O11 2.18 2.56 0.43
H12 -1.19 -0.28 -3.35
H13 -1.27 -1.96 -3.94
H14 -2.69 -1.18 -3.18
H15 -2.64 -1.53 -0.36
H16 -1.97 0.00 -0.89
H17 -0.43 -2.06 0.76
H18 -1.22 -0.67 1.47
H19 1.46 -0.96 2.04
H20 2.48 -0.04 0.92
H21 2.11 1.29 2.91
H22 0.37 1.08 2.83
H23 1.20 3.32 2.02
H24 0.17 2.46 0.87
H25 1.97 1.96 -0.29

FC(F)(F)c1ccc(COC(=S)CCCl)cc1:

atom x y z
F1 -3.47 3.26 -1.11
C2 -3.50 2.29 -0.19
F3 -4.75 1.82 -0.16
F4 -3.28 2.88 1.00
C5 -2.50 1.21 -0.46
C6 -2.80 -0.11 -0.18
C7 -1.83 -1.09 -0.39
C8 -0.58 -0.75 -0.89
C9 0.44 -1.82 -1.16
O10 1.75 -1.43 -0.72
C11 2.02 -1.50 0.58
S12 1.02 -2.05 1.75
C13 3.41 -0.97 0.85
C14 3.39 0.22 1.78
Cl15 2.55 1.60 1.02
C16 -0.29 0.58 -1.17
C17 -1.25 1.57 -0.95
H18 -3.77 -0.38 0.21
H19 -2.05 -2.12 -0.15
H20 0.56 -1.98 -2.23
H21 0.16 -2.76 -0.67
H22 3.88 -0.71 -0.09
H23 3.98 -1.77 1.34
H24 4.40 0.56 2.00
H25 2.86 0.00 2.70
H26 0.69 0.85 -1.55
H27 -1.02 2.60 -1.17